Bond strengths, computed (gas phase, 298.15 K, ±0.4 kcal/mol):

CS(=O)CCCC(=O)O

bond	radicals formed	bond dissociation enthalpy (kcal/mol)
C-S	[CH3] + O=[S]CCCC(=O)O	55.8
C-S	C[S]=O + [CH2]CCC(=O)O	56.2
C-C	[CH2]S(C)=O + [CH2]CC(=O)O	91.6
C-C	[CH2]CS(C)=O + [CH2]C(=O)O	86.5
C-C	[CH2]CCS(C)=O + O=[C]O	94.9
C-O	CS(=O)CCC[C]=O + [OH]	111.1
C-H	[CH2]S(=O)CCCC(=O)O + [H]	102.2
C-H	CS(=O)[CH]CCC(=O)O + [H]	99.0
C-H	CS(=O)C[CH]CC(=O)O + [H]	95.8
C-H	CS(=O)CC[CH]C(=O)O + [H]	95.7
O-H	CS(=O)CCCC([O])=O + [H]	111.5

CS(=O)CCCN

bond	radicals formed	bond dissociation enthalpy (kcal/mol)
C-S	[CH3] + NCCC[S]=O	54.9
C-S	C[S]=O + [CH2]CCN	55.8
C-C	[CH2]S(C)=O + [CH2]CN	91.3
C-C	[CH2]CS(C)=O + [CH2]N	82.1
C-N	[CH2]CCS(C)=O + [NH2]	87.0
C-H	[CH2]S(=O)CCCN + [H]	101.8
C-H	CS(=O)[CH]CCN + [H]	99.1
C-H	CS(=O)C[CH]CN + [H]	96.5
C-H	CS(=O)CC[CH]N + [H]	92.9
N-H	CS(=O)CCC[NH] + [H]	100.1

CS(=O)CCCO

bond	radicals formed	bond dissociation enthalpy (kcal/mol)
C-S	[CH3] + O=[S]CCCO	57.1
C-S	C[S]=O + [CH2]CCO	58.3
C-C	[CH2]S(C)=O + [CH2]CO	93.7
C-C	[CH2]CS(C)=O + [CH2]O	88.9
C-O	[CH2]CCS(C)=O + [OH]	98.0
C-H	[CH2]S(=O)CCCO + [H]	101.7
C-H	CS(=O)[CH]CCO + [H]	98.8
C-H	CS(=O)C[CH]CO + [H]	96.5
C-H	CS(=O)CC[CH]O + [H]	93.9
O-H	CS(=O)CCC[O] + [H]	108.3

CS(=O)CCF

bond	radicals formed	bond dissociation enthalpy (kcal/mol)
C-S	[CH3] + O=[S]CCF	54.6
C-S	C[S]=O + [CH2]CF	54.1
C-C	[CH2]S(C)=O + [CH2]F	91.1
C-F	[CH2]CS(C)=O + [F]	110.5
C-H	[CH2]S(=O)CCF + [H]	101.6
C-H	CS(=O)[CH]CF + [H]	100.1
C-H	CS(=O)C[CH]F + [H]	97.8

CS(=O)CCO

bond	radicals formed	bond dissociation enthalpy (kcal/mol)
C-S	[CH3] + O=[S]CCO	55.6
C-S	C[S]=O + [CH2]CO	56.9
C-C	[CH2]S(C)=O + [CH2]O	89.2
C-O	[CH2]CS(C)=O + [OH]	95.1
C-H	[CH2]S(=O)CCO + [H]	101.3
C-H	CS(=O)[CH]CO + [H]	99.1
C-H	CS(=O)C[CH]O + [H]	91.5
O-H	CS(=O)CC[O] + [H]	107.6

CS(=O)CCS

bond	radicals formed	bond dissociation enthalpy (kcal/mol)
C-S	[CH3] + O=[S]CCS	54.5
C-S	C[S]=O + [CH2]CS	53.3
C-C	[CH2]S(C)=O + [CH2]S	83.5
C-S	[CH2]CS(C)=O + [SH]	73.2
C-H	[CH2]S(=O)CCS + [H]	101.8
C-H	CS(=O)[CH]CS + [H]	97.2
C-H	CS(=O)C[CH]S + [H]	91.5
S-H	CS(=O)CC[S] + [H]	87.6

CS(=O)CCc1ccc(N)cc1

bond	radicals formed	bond dissociation enthalpy (kcal/mol)
C-S	[CH3] + Nc1ccc(CC[S]=O)cc1	54.4
C-S	C[S]=O + [CH2]Cc1ccc(N)cc1	55.5
C-C	[CH2]S(C)=O + [CH2]c1ccc(N)cc1	77.5
C-C	[CH2]CS(C)=O + Nc1cc[c]cc1	102.7
C-N	CS(=O)CCc1cc[c]cc1 + [NH2]	104.0
C-H	[CH2]S(=O)CCc1ccc(N)cc1 + [H]	101.1
C-H	CS(=O)[CH]Cc1ccc(N)cc1 + [H]	97.9
C-H	CS(=O)C[CH]c1ccc(N)cc1 + [H]	86.1
C-H	CS(=O)CCc1[c]cc(N)cc1 + [H]	112.1
C-H	CS(=O)CCc1c[c]c(N)cc1 + [H]	113.1
N-H	CS(=O)CCc1ccc([NH])cc1 + [H]	90.5

CS(=O)CCc1cccs1

bond	radicals formed	bond dissociation enthalpy (kcal/mol)
C-S	[CH3] + O=[S]CCc1cccs1	54.5
C-S	C[S]=O + [CH2]Cc1cccs1	55.2
C-C	[CH2]S(C)=O + [CH2]c1cccs1	75.7
C-C	[CH2]CS(C)=O + [c]1cccs1	107.0
C-H	[CH2]S(=O)CCc1cccs1 + [H]	100.5
C-H	CS(=O)[CH]Cc1cccs1 + [H]	98.4
C-H	CS(=O)C[CH]c1cccs1 + [H]	84.6
C-H	CS(=O)CCc1[c]ccs1 + [H]	116.2
C-H	CS(=O)CCc1c[c]cs1 + [H]	115.4
C-H	CS(=O)CCc1cc[c]s1 + [H]	117.6